**Computed reaction energies (isolated molecules, 298.15 K, ±0.4 to 1 kcal/mol)**

{"reaction": "ClCSSCC1CO1 + [H][H] → SCC1CO1 + SCCl", "type": "cleavage of the disulfide with hydrogen", "reaction_enthalpy_kcal_per_mol": -3.8}
{"reaction": "ClCSSCC1CO1 + C → CC1CO1 + CSSCCl", "type": "exchange of groups with methane", "reaction_enthalpy_kcal_per_mol": 3.4}
{"reaction": "ClCSSCC1CO1 + ClCl → ClCSSC(Cl)C1CO1 + Cl", "type": "chlorination of a saturated carbon", "reaction_enthalpy_kcal_per_mol": -27.0}
{"reaction": "ClCSSCC1CO1 + ClCl → ClC(Cl)SSCC1CO1 + Cl", "type": "chlorination of a saturated carbon", "reaction_enthalpy_kcal_per_mol": -24.9}
{"reaction": "ClCSSCC1CO1 + O → OCSSCC1CO1 + Cl", "type": "exchange of chlorine for hydroxyl", "reaction_enthalpy_kcal_per_mol": 1.2}
{"reaction": "ClCSSCC1CO1 + O → OCC(O)CSSCCl", "type": "opening of the epoxide with water", "reaction_enthalpy_kcal_per_mol": -22.0}
{"reaction": "COC1CCN(CCC2(C(=O)O)CCCCC2)C1 + C → CCC1(C(=O)O)CCCCC1 + COC1CCN(C)C1", "type": "exchange of groups with methane", "reaction_enthalpy_kcal_per_mol": 6.8}
{"reaction": "COC1CCN(CCC2(C(=O)O)CCCCC2)C1 + CN → CNC(=O)C1(CCN2CCC(OC)C2)CCCCC1 + O", "type": "condensation of the acid with methylamine", "reaction_enthalpy_kcal_per_mol": -2.4}
{"reaction": "COC1CCN(CCC2(C(=O)O)CCCCC2)C1 + C → CC1(C(=O)O)CCCCC1 + CCN1CCC(OC)C1", "type": "exchange of groups with methane", "reaction_enthalpy_kcal_per_mol": 5.1}
{"reaction": "COC1CCN(CCC2(C(=O)O)CCCCC2)C1 + ClCl → COC1CCN(CCC2(C(=O)O)CCCCC2)C1Cl + Cl", "type": "chlorination of a saturated carbon", "reaction_enthalpy_kcal_per_mol": -32.3}
{"reaction": "COC1CCN(CCC2(C(=O)O)CCCCC2)C1 + ClCl → COC1CC(Cl)N(CCC2(C(=O)O)CCCCC2)C1 + Cl", "type": "chlorination of a saturated carbon", "reaction_enthalpy_kcal_per_mol": -34.2}
{"reaction": "COC1CCN(CCC2(C(=O)O)CCCCC2)C1 + CO → COC(=O)C1(CCN2CCC(OC)C2)CCCCC1 + O", "type": "esterification with methanol", "reaction_enthalpy_kcal_per_mol": -1.6}
{"reaction": "COC1CCN(CCC2(C(=O)O)CCCCC2)C1 → COC1CCN(CCC2CCCCC2)C1 + O=C=O", "type": "loss of carbon dioxide", "reaction_enthalpy_kcal_per_mol": -2.8}
{"reaction": "NC(=O)CC(=O)Br + C → CCC(=O)Br + NC=O", "type": "exchange of groups with methane", "reaction_enthalpy_kcal_per_mol": 5.7}
{"reaction": "NC(=O)CC(=O)Br + O → N + O=C(O)CC(=O)Br", "type": "hydrolysis of the C(=O)-N bond", "reaction_enthalpy_kcal_per_mol": 3.6}
{"reaction": "NC(=O)CC(=O)Br + Cl → NC(=O)CC(=O)Cl + Br", "type": "exchange of bromine for chlorine", "reaction_enthalpy_kcal_per_mol": 0.8}
{"reaction": "NC(=O)CC(=O)Br + ClCl → NC(=O)C(Cl)C(=O)Br + Cl", "type": "chlorination of a saturated carbon", "reaction_enthalpy_kcal_per_mol": -22.5}
{"reaction": "NC(=O)CC(=O)Br + C → CCC(N)=O + O=CBr", "type": "exchange of groups with methane", "reaction_enthalpy_kcal_per_mol": 9.3}
{"reaction": "C#CCC1CN1 + ClCl → C#CCC1NC1Cl + Cl", "type": "chlorination of a saturated carbon", "reaction_enthalpy_kcal_per_mol": -29.7}
{"reaction": "C#CCC1CN1 + [H][H] → C=CCC1CN1", "type": "hydrogenation of the C#C bond to C=C", "reaction_enthalpy_kcal_per_mol": -40.2}
{"reaction": "C#CCC1CN1 + C → C#CC + CC1CN1", "type": "exchange of groups with methane", "reaction_enthalpy_kcal_per_mol": 1.9}
{"reaction": "C#CCC1CN1 + ClCl → C#CCC1(Cl)CN1 + Cl", "type": "chlorination of a saturated carbon", "reaction_enthalpy_kcal_per_mol": -30.6}
{"reaction": "C#CCC1CN1 + C → C#C + CCC1CN1", "type": "exchange of groups with methane", "reaction_enthalpy_kcal_per_mol": 6.7}
{"reaction": "O=C(OC1CCCO1)c1cccnn1 + O[N+](=O)[O-] → O=C(OC1CCCO1)c1ccc([N+](=O)[O-])nn1 + O", "type": "nitration of the aromatic ring with nitric acid", "reaction_enthalpy_kcal_per_mol": -24.7}
{"reaction": "O=C(OC1CCCO1)c1cccnn1 + C → Cc1cccnn1 + O=COC1CCCO1", "type": "exchange of groups with methane", "reaction_enthalpy_kcal_per_mol": 5.5}
{"reaction": "O=C(OC1CCCO1)c1cccnn1 + O[N+](=O)[O-] → O=C(OC1CCCO1)c1cc([N+](=O)[O-])cnn1 + O", "type": "nitration of the aromatic ring with nitric acid", "reaction_enthalpy_kcal_per_mol": -24.9}
{"reaction": "O=C(OC1CCCO1)c1cccnn1 + O → O=C(O)c1cccnn1 + OC1CCCO1", "type": "hydrolysis of the C(=O)-O bond", "reaction_enthalpy_kcal_per_mol": -1.5}
{"reaction": "O=C(OC1CCCO1)c1cccnn1 + ClCl → O=C(OC1CCCO1)c1ccc(Cl)nn1 + Cl", "type": "chlorination of the aromatic ring", "reaction_enthalpy_kcal_per_mol": -29.0}
{"reaction": "O=C(OC1CCCO1)c1cccnn1 + ClCl → O=C(OC1(Cl)CCCO1)c1cccnn1 + Cl", "type": "chlorination of a saturated carbon", "reaction_enthalpy_kcal_per_mol": -27.4}
{"reaction": "O=C(OC1CCCO1)c1cccnn1 + ClCl → O=C(OC1CCCO1)c1cc(Cl)cnn1 + Cl", "type": "chlorination of the aromatic ring", "reaction_enthalpy_kcal_per_mol": -28.0}
{"reaction": "O=C(OC1CCCO1)c1cccnn1 + ClCl → O=C(OC1CC(Cl)CO1)c1cccnn1 + Cl", "type": "chlorination of a saturated carbon", "reaction_enthalpy_kcal_per_mol": -28.5}
{"reaction": "Fc1ccnc(C2CC2)c1 + ClCl → Fc1ccnc(C2(Cl)CC2)c1 + Cl", "type": "chlorination of a saturated carbon", "reaction_enthalpy_kcal_per_mol": -29.7}
{"reaction": "Fc1ccnc(C2CC2)c1 + [H][H] → CC(C)c1cc(F)ccn1", "type": "opening of the three-membered ring with hydrogen", "reaction_enthalpy_kcal_per_mol": -37.1}
{"reaction": "Fc1ccnc(C2CC2)c1 + ClCl → Fc1cc(C2CC2)ncc1Cl + Cl", "type": "chlorination of the aromatic ring", "reaction_enthalpy_kcal_per_mol": -27.5}
{"reaction": "Fc1ccnc(C2CC2)c1 + ClCl → Fc1ccnc(C2CC2Cl)c1 + Cl", "type": "chlorination of a saturated carbon", "reaction_enthalpy_kcal_per_mol": -29.8}
{"reaction": "Fc1ccnc(C2CC2)c1 + [H][H] → CCCc1cc(F)ccn1", "type": "opening of the three-membered ring with hydrogen", "reaction_enthalpy_kcal_per_mol": -35.8}
{"reaction": "Fc1ccnc(C2CC2)c1 + O[N+](=O)[O-] → O=[N+]([O-])c1cnc(C2CC2)cc1F + O", "type": "nitration of the aromatic ring with nitric acid", "reaction_enthalpy_kcal_per_mol": -23.9}
{"reaction": "Fc1ccnc(C2CC2)c1 + ClCl → Fc1cc(Cl)nc(C2CC2)c1 + Cl", "type": "chlorination of the aromatic ring", "reaction_enthalpy_kcal_per_mol": -32.2}
{"reaction": "Fc1ccnc(C2CC2)c1 + O[N+](=O)[O-] → O=[N+]([O-])c1cc(F)cc(C2CC2)n1 + O", "type": "nitration of the aromatic ring with nitric acid", "reaction_enthalpy_kcal_per_mol": -30.1}